Computed forces (±0.009 eV/Å), one bond to hydrogen stretched or pressed. Atoms in the order of the SMILES, hydrogens last

molecule                              bond     relaxed length (Å)  length (Å)  force on H, away from its neighbour (eV/Å)  energy above the relaxed shape (eV)
O=C(O)CC(=O)Oc1ccc(Cl)cc1             C4–H16   1.087               1.000       3.773                                       0.151
CS(=O)(=O)C=C=CC1CCC1                 C1–H14   1.088               1.197       -2.715                                      0.164
COCCO[P@@](=O)(O)OP(=O)(O)O           C1–H16   1.094               1.203       -2.529                                      0.153
FC(F)(F)[C@H]1C=C[C@@H](c2ccco2)C=C1  C10–H20  1.077               1.292       -4.368                                      0.574
O=C(O)C[C@@H]([SiH3])c1ccccc1         Si6–H18  1.474               1.356       2.846                                       0.154
C#CC/C=C/[C@@H](C=O)[N+](=O)[O-]      C3–H13   1.092               1.005       3.608                                       0.143